Conformers of CC[C@H]1CC[C@H](Br)[C@@H](Br)C1, computed (gas phase, atoms numbered as in the SMILES, hydrogens last, from a machine-learned potential, ±0.1 kcal/mol):

conformer	shape	energy above the lowest (kcal/mol)
1	C1-C2-C3-C4 63°; C2 on C3 equatorial; Br7 on C6 equatorial; Br9 on C8 equatorial	0.00
2	C1-C2-C3-C4 173°; C2 on C3 equatorial; Br7 on C6 equatorial; Br9 on C8 equatorial	0.00
3	C1-C2-C3-C4 -63°; C2 on C3 equatorial; Br7 on C6 equatorial; Br9 on C8 equatorial	0.83
4	C1-C2-C3-C4 178°; C2 on C3 axial; Br7 on C6 axial; Br9 on C8 axial	1.58
5	C1-C2-C3-C4 61°	4.74